**Electron affinities of radicals, computed (gas phase, 298.15 K, ±2 kJ/mol)**

radical	anion	electron affinity (kJ/mol)
[CH2]C(=O)ON=Cc1ccco1	[CH2-]C(=O)ON=Cc1ccco1	204
[S]c1ncc(Br)s1	[S-]c1ncc(Br)s1	286
CC([NH])P(C)C	CC([NH-])P(C)C	112
[CH2]C(=O)NC1(O)CCCCC1C(F)F	[CH2-]C(=O)NC1(O)CCCCC1C(F)F	206
CC(=O)NC1([O])CCCCC1C(F)F	CC(=O)NC1([O-])CCCCC1C(F)F	304
CCOc1cc(F)c([C](C=O)C(N)=O)nn1	CCOc1cc(F)c([C-](C=O)C(N)=O)nn1	308
CCOc1cc(F)c(C(C=O)C([NH])=O)nn1	CCOc1cc(F)c(C(C=O)C([NH-])=O)nn1	339